# Conformers of CN(C[C@H](N)[C@]1(O)CCC[C@@H](O)S1)[C@@H]1CCCCC[C@@H](P(C)C)C1 (computed, isolated molecules, atoms numbered as in the SMILES, hydrogens last, machine-learned potential, ±0.4 kJ/mol)

conformer	shape	ΔE (kJ/mol)
1	C1-N2-C3-C4 117°; N2-C3-C4-N5 -46°; C3-C4-N5-H31 165°; C3-C4-C6-O7 71°; C4-C6-O7-H33 35°; C4 on C6 equatorial; O7 on C6 axial; O12 on C11 axial; hydrogen bond N5-H···N2 2.24 Å; hydrogen bond O7-H···N5 2.01 Å; hydrogen bond O12-H···O7 1.97 Å	0.0
2	C1-N2-C3-C4 79°; N2-C3-C4-N5 -175°; C3-C4-N5-H31 170°; C3-C4-C6-O7 -55°; C4-C6-O7-H33 33°; hydrogen bond O7-H···N2 1.74 Å; hydrogen bond O12-H···O7 2.17 Å	8.7
3	C1-N2-C3-C4 110°; N2-C3-C4-N5 -58°; C3-C4-N5-H31 62°; C3-C4-C6-O7 -178°; C4-C6-O7-H33 63°; C4 on C6 equatorial; O7 on C6 axial; O12 on C11 axial; hydrogen bond O12-H···O7 2.07 Å	16.7
4	C1-N2-C3-C4 73°; N2-C3-C4-N5 -180°; C3-C4-N5-H31 -172°; C3-C4-C6-O7 168°; C4-C6-O7-H33 70°; C4 on C6 equatorial; O7 on C6 axial; O12 on C11 axial; hydrogen bond O12-H···O7 2.06 Å	22.2
5	C1-N2-C3-C4 -76°; N2-C3-C4-N5 75°; C3-C4-N5-H31 170°; C3-C4-C6-O7 -172°; C4-C6-O7-H33 152°; C4 on C6 equatorial; O7 on C6 axial; O12 on C11 axial; hydrogen bond O7-H···O12 1.97 Å	29.3